Reaction enthalpies from bond strengths (computed, isolated molecules, 298.15 K, bond dissociation enthalpies in kcal/mol, machine-learned potential, ±0.6 kcal/mol)

O=C(O)COCc1ccccc1 + chlorine (ClCl) → ClCOCc1ccccc1 + O=C(O)Cl; broken C-C in O=C(O)COCc1ccccc1 87.7, Cl-Cl in chlorine (ClCl) 57.8; formed C-Cl in ClCOCc1ccccc1 84.3, C-Cl in O=C(O)Cl 84.1; ΔH 145.5 - 168.4 = -22.9 kcal/mol

NC(=O)N1CCC(C=O)C1 + hydrogen sulfide (S) → O=CS + NC(=O)N1CCCC1; broken C-C in NC(=O)N1CCC(C=O)C1 82.3, S-H in hydrogen sulfide (S) 90.9; formed C-S in O=CS 73.9, C-H in NC(=O)N1CCCC1 98.8; ΔH 173.2 - 172.7 = 0.5 kcal/mol